# Geometry, computed (gas phase, Å, at the energy minimum)

18
C5H8ClNO3
O 1.44 -0.93 2.19
H 0.13 -1.87 0.87
C 0.15 0.78 1.13
H 1.07 -2.90 1.98
C -1.98 1.32 -1.47
H 2.11 0.19 0.57
H 1.86 -2.15 0.57
C -1.17 0.61 -2.53
N -0.16 0.90 -0.10
C 1.10 -2.02 1.35
O -3.05 1.82 -1.69
H 2.00 1.00 2.15
O -1.49 1.38 -0.21
H -1.65 0.79 -3.48
Cl -1.17 -1.14 -2.22
C 1.52 0.29 1.49
H -0.14 0.95 -2.53
H -0.58 0.98 1.92
SMILES: COC/C=N/OC(=O)CCl

22
C12H10
H 1.17 1.56 1.41
C 0.45 0.79 1.69
C 1.49 -1.07 -0.62
C -1.05 2.83 2.18
H 1.40 -2.99 -3.41
H 2.98 -2.17 -1.69
C -0.29 -1.98 -2.55
C 0.15 -0.70 -0.55
C -1.50 0.68 0.90
C 1.94 -1.89 -1.65
C -0.74 -1.16 -1.53
H -1.21 5.09 2.22
C 1.05 -2.35 -2.61
H -1.29 0.95 3.08
C -0.94 1.38 2.14
H 0.90 0.10 2.40
C -1.13 4.03 2.20
H -0.98 -2.33 -3.30
H 2.18 -0.71 0.13
C -0.31 0.16 0.54
H -2.50 0.65 0.50
H -1.78 -0.88 -1.48
SMILES: C#C[C@H]1C=C(c2ccccc2)C1

23
C8H13NS
H 2.49 -3.04 1.17
H -1.55 -1.09 0.51
S 0.28 -2.50 0.68
C -0.85 1.51 0.92
C -0.43 -0.52 -1.19
N 2.04 -0.10 -1.95
H 1.02 0.45 1.00
H -1.89 1.33 1.20
H -1.19 1.02 -2.50
H 2.10 -1.48 1.91
H -0.48 2.33 1.54
H -0.82 -1.35 -1.78
H 2.47 -1.58 0.16
C -0.79 1.90 -0.56
C 2.00 -2.08 1.00
C -0.03 0.25 1.19
H -0.12 -0.05 2.24
C -0.50 -0.90 0.30
H 0.24 2.16 -0.82
H -2.30 0.52 -1.22
C 0.96 -0.31 -1.62
H -1.40 2.78 -0.74
C -1.25 0.75 -1.44
SMILES: CS[C@H]1CCCC[C@H]1C#N